Calculated isomers (gas phase, 298.15 K)

C9H8F3NOS (±1 kJ/mol):

isomer,enthalpy above the lowest of these (kJ/mol)
C=C/C=C/c1cc(OC(F)(F)F)sc1N,0
C=C/C=C\c1cc(OC(F)(F)F)sc1N,5

C8H13NO2SSi (±2 kJ/mol):

isomer,enthalpy above the lowest of these (kJ/mol)
C[Si](C)(C)N(C(=O)O)c1cccs1,0
C[S@@](=O)[SiH2]OCc1ccc(N)cc1,203
CS(=O)(=O)C[SiH2]c1ccc(N)cc1,219